## Bond dissociation enthalpies (calculated, isolated molecules, 298.15 K, from a machine-learned potential, ±0.5 kcal/mol)

### CS(=O)(=O)C=C=CC1CCC1

bond  radicals formed                  bond dissociation enthalpy (kcal/mol)
C-S   [CH3] + O=[S](=O)C=C=CC1CCC1     71.3
C-S   C[S](=O)=O + [CH]=C=CC1CCC1      58.9
C-C   [CH]=C=CS(C)(=O)=O + [CH]1CCC1   83.3
C-H   [CH2]S(=O)(=O)C=C=CC1CCC1 + [H]  104.1
C-H   CS(=O)(=O)[C]=C=CC1CCC1 + [H]    94.7
C-H   CS(=O)(=O)C=C=[C]C1CCC1 + [H]    88.0
C-H   CS(=O)(=O)C=C=C[C]1CCC1 + [H]    85.5
C-H   CS(=O)(=O)C=C=CC1[CH]CC1 + [H]   100.8
C-H   CS(=O)(=O)C=C=CC1C[CH]C1 + [H]   100.5

### CS(=O)(=O)C=C=CCC#N

bond  radicals formed                bond dissociation enthalpy (kcal/mol)
C-S   [CH3] + N#CCC=C=C[S](=O)=O     73.5
C-S   C[S](=O)=O + [CH]=C=CCC#N      59.9
C-C   [CH]=C=CS(C)(=O)=O + [CH2]C#N  73.9
C-C   [CH2]C=C=CS(C)(=O)=O + [C]#N   106.8
C-H   [CH2]S(=O)(=O)C=C=CCC#N + [H]  104.1
C-H   CS(=O)(=O)[C]=C=CCC#N + [H]    96.4
C-H   CS(=O)(=O)C=C=[C]CC#N + [H]    93.3
C-H   CS(=O)(=O)C=C=C[CH]C#N + [H]   83.1

### CS(=O)C=C=CCF

bond  radicals formed          bond dissociation enthalpy (kcal/mol)
C-S   [CH3] + O=[S]C=C=CCF     51.6
C-S   C[S]=O + [CH]=C=CCF      41.7
C-C   [CH]=C=CS(C)=O + [CH2]F  79.8
C-F   [CH2]C=C=CS(C)=O + [F]   97.5
C-H   [CH2]S(=O)C=C=CCF + [H]  101.7
C-H   CS(=O)[C]=C=CCF + [H]    93.0
C-H   CS(=O)C=C=[C]CF + [H]    89.7
C-H   CS(=O)C=C=C[CH]F + [H]   85.8

### CSC=C=CC(C)(C)C

bond  radicals formed            bond dissociation enthalpy (kcal/mol)
C-S   [CH3] + CC(C)(C)C=C=C[S]   68.2
C-S   C[S] + [CH]=C=CC(C)(C)C    65.1
C-C   [CH]=C=CSC + C[C](C)C      73.5
C-C   CSC=C=C[C](C)C + [CH3]     73.9
C-H   [CH2]SC=C=CC(C)(C)C + [H]  94.0
C-H   CS[C]=C=CC(C)(C)C + [H]    89.0
C-H   CSC=C=[C]C(C)(C)C + [H]    84.8
C-H   [CH2]C(C)(C)C=C=CSC + [H]  102.2